# Bond dissociation enthalpy by substituent, calculated (isolated molecules, 298.15 K, ±1.9 kJ/mol)

substituent: molecule, product, bond dissociation enthalpy (kJ/mol)
tert-butyl: CC(C)(C)CC(O)S(C)(=O)=O, CC(C)(C)C[C](O)S(C)(=O)=O + [H], 379.8
trifluoromethyl: CS(=O)(=O)C(O)CC(F)(F)F, CS(=O)(=O)[C](O)CC(F)(F)F + [H], 382.4
4-(trifluoromethyl)phenyl: CS(=O)(=O)C(O)Cc1ccc(C(F)(F)F)cc1, CS(=O)(=O)[C](O)Cc1ccc(C(F)(F)F)cc1 + [H], 383.9
H: CC(O)S(C)(=O)=O, C[C](O)S(C)(=O)=O + [H], 386.0
propynyl: CC#CCC(O)S(C)(=O)=O, CC#CC[C](O)S(C)(=O)=O + [H], 386.3
propargyl: C#CCCC(O)S(C)(=O)=O, C#CCC[C](O)S(C)(=O)=O + [H], 388.0
acetyl: CC(=O)CC(O)S(C)(=O)=O, CC(=O)C[C](O)S(C)(=O)=O + [H], 393.9

methoxymethyl: COCC(CO)(OC)OC, COCC([O])(CO)OC + [CH3], 326.7
cyclobutyl: COC(CO)(OC)C1CCC1, [CH3] + COC([O])(CO)C1CCC1, 335.0
H: COC(CO)OC, [CH3] + COC([O])CO, 342.7
cyclopropyl: COC(CO)(OC)C1CC1, [CH3] + COC([O])(CO)C1CC1, 343.0
methyl: COC(C)(CO)OC, [CH3] + COC(C)([O])CO, 345.2
4-fluorophenyl: COC(CO)(OC)c1ccc(F)cc1, [CH3] + COC([O])(CO)c1ccc(F)cc1, 348.3

methoxymethyl: COCC(CC=O)CCCO, COCC([CH]CCO)CC=O + [H], 398.2
trimethylsilyl: C[Si](C)(C)C(CC=O)CCCO, C[Si](C)(C)C([CH]CCO)CC=O + [H], 401.5
H: O=CCCCCCO, O=CCC[CH]CCO + [H], 402.5
methoxy: COC(CC=O)CCCO, COC([CH]CCO)CC=O + [H], 408.7
fluoromethyl: O=CCC(CF)CCCO, O=CCC([CH]CCO)CF + [H], 409.4
cyanomethyl: N#CCC(CC=O)CCCO, N#CCC([CH]CCO)CC=O + [H], 415.2